A relaxed molecule, calculated positions (Å). Atoms in the order of the SMILES, hydrogens last

{"atoms": ["C", "C", "C", "C", "N", "C", "C", "C", "C", "C", "C", "C", "O", "N", "H", "H", "H", "H", "H", "H", "H", "H", "H", "H", "H", "H"],
 "positions": [[-0.965, -1.211, -2.7], [0.231, -1.75, -1.919], [1.535, -1.157, -2.449], [0.078, -1.451, -0.452], [0.021, -2.492, 0.387], [-0.113, -2.195, 1.683], [-0.19, -0.897, 2.153], [-0.122, 0.112, 1.194], [-0.192, 1.519, 1.551], [-0.144, 2.656, 0.804], [-0.261, 3.74, 1.725], [-0.371, 3.178, 2.956], [-0.332, 1.825, 2.872], [0.012, -0.164, -0.106], [-1.021, -0.128, -2.596], [-0.865, -1.454, -3.758], [-1.899, -1.64, -2.338], [0.264, -2.835, -2.008], [1.655, -1.397, -3.506], [2.397, -1.548, -1.909], [1.523, -0.074, -2.339], [-0.161, -3.035, 2.364], [-0.299, -0.672, 3.202], [-0.036, 2.694, -0.264], [-0.264, 4.792, 1.505], [-0.481, 3.584, 3.944]]}

Bonds of each atom but hydrogen, with their lengths:
C1: C2 1.527, H15 1.089, H16 1.090, H17 1.090
C2: C1 1.527, C3 1.527, C4 1.505, H18 1.089
C3: C2 1.527, H19 1.091, H20 1.090, H21 1.089
C4: C2 1.505, N5 1.338, N14 1.334
N5: C4 1.338, C6 1.336
C6: N5 1.336, C7 1.383, H22 1.082
C7: C6 1.383, C8 1.394, H23 1.078
C8: C7 1.394, C9 1.453, N14 1.336
C9: C8 1.453, C10 1.361, O13 1.363
C10: C9 1.361, C11 1.427, H24 1.074
C11: C10 1.427, C12 1.358, H25 1.075
C12: C11 1.358, O13 1.356, H26 1.074
O13: C9 1.363, C12 1.356
N14: C4 1.334, C8 1.336

Aromatic bonds: C4:N5, C4:N14, N5:C6, C6:C7, C7:C8, C8:N14, C9:C10, C9:O13, C10:C11, C11:C12, C12:O13

SMILES: CC(C)c1nccc(-c2ccco2)n1